Enthalpies of isomers of C8H11ClO2 (calculated, gas phase, 298.15 K, ±0.9 kJ/mol)

isomer: relative enthalpy (kJ/mol)
O=C(O)[C@H]1C=CCC[C@@H]1CCl: 0
O=C(O)[C@H]1C=CCC[C@H]1CCl: 3